Enthalpies of homolysis (computed, gas phase, 298.15 K, some bonds left out, ±0.5 kcal/mol)

O=C(O)C1CCCC(C2CC2)N1

| bond | radicals formed | enthalpy of homolysis (kcal/mol) |
| --- | --- | --- |
| C-O | O=[C]C1CCCC(C2CC2)N1 + [OH] (hydroxyl radical) | 109.3 |
| C-H | O=C(O)C1CCCC(C2[CH]C2)N1 + [H] (hydrogen atom) | 109.0 |
| C-H | O=C(O)C1CCCC([C]2CC2)N1 + [H] (hydrogen atom) | 108.0 |
| C-H | O=C(O)C1CC[CH]C(C2CC2)N1 + [H] (hydrogen atom) | 101.0 |
| C-H | O=C(O)C1[CH]CCC(C2CC2)N1 + [H] (hydrogen atom) | 100.5 |
| C-H | O=C(O)C1C[CH]CC(C2CC2)N1 + [H] (hydrogen atom) | 99.3 |
| N-H | O=C(O)C1CCCC(C2CC2)[N]1 + [H] (hydrogen atom) | 94.8 |
| C-C | O=C(O)C1CCC[CH]N1 + [CH]1CC1 | 93.4 |
| C-H | O=C(O)C1CCC[C](C2CC2)N1 + [H] (hydrogen atom) | 91.2 |
| C-C | O=[C]O + [CH]1CCCC(C2CC2)N1 | 85.0 |

O=C(O)C1CCCC(CO)N1

| bond | radicals formed | enthalpy of homolysis (kcal/mol) |
| --- | --- | --- |
| O-H | [O]C(=O)C1CCCC(CO)N1 + [H] (hydrogen atom) | 110.6 |
| C-O | O=[C]C1CCCC(CO)N1 + [OH] (hydroxyl radical) | 108.0 |
| O-H | [O]CC1CCCC(C(=O)O)N1 + [H] (hydrogen atom) | 106.0 |
| C-H | O=C(O)C1CC[CH]C(CO)N1 + [H] (hydrogen atom) | 100.4 |
| C-H | O=C(O)C1[CH]CCC(CO)N1 + [H] (hydrogen atom) | 100.3 |
| C-H | O=C(O)C1C[CH]CC(CO)N1 + [H] (hydrogen atom) | 99.0 |
| C-O | [CH2]C1CCCC(C(=O)O)N1 + [OH] (hydroxyl radical) | 96.0 |
| N-H | O=C(O)C1CCCC(CO)[N]1 + [H] (hydrogen atom) | 94.9 |
| C-H | O=C(O)C1CCCC([CH]O)N1 + [H] (hydrogen atom) | 94.8 |
| C-H | O=C(O)C1CCC[C](CO)N1 + [H] (hydrogen atom) | 91.4 |
| C-C | O=[C]O + OCC1CCC[CH]N1 | 85.3 |
| C-C | O=C(O)C1CCC[CH]N1 + [CH2]O | 81.8 |

O=C(O)C1CCCC(Cc2ccccc2)N1

| bond | radicals formed | enthalpy of homolysis (kcal/mol) |
| --- | --- | --- |
| C-H | O=C(O)C1CCCC(Cc2[c]cccc2)N1 + [H] (hydrogen atom) | 112.8 |
| C-H | O=C(O)C1CCCC(Cc2c[c]ccc2)N1 + [H] (hydrogen atom) | 112.8 |
| C-H | O=C(O)C1CCCC(Cc2cc[c]cc2)N1 + [H] (hydrogen atom) | 112.7 |
| C-O | O=[C]C1CCCC(Cc2ccccc2)N1 + [OH] (hydroxyl radical) | 107.8 |
| C-C | [CH2]C1CCCC(C(=O)O)N1 + [c]1ccccc1 (phenyl radical) | 104.5 |
| C-H | O=C(O)C1CC[CH]C(Cc2ccccc2)N1 + [H] (hydrogen atom) | 101.1 |
| C-H | O=C(O)C1[CH]CCC(Cc2ccccc2)N1 + [H] (hydrogen atom) | 100.7 |
| C-H | O=C(O)C1C[CH]CC(Cc2ccccc2)N1 + [H] (hydrogen atom) | 98.9 |
| N-H | O=C(O)C1CCCC(Cc2ccccc2)[N]1 + [H] (hydrogen atom) | 95.3 |
| C-H | O=C(O)C1CCC[C](Cc2ccccc2)N1 + [H] (hydrogen atom) | 91.9 |
| C-H | O=C(O)C1CCCC([CH]c2ccccc2)N1 + [H] (hydrogen atom) | 91.1 |
| C-C | O=[C]O + [CH]1CCCC(Cc2ccccc2)N1 | 84.9 |
| C-C | O=C(O)C1CCC[CH]N1 + [CH2]c1ccccc1 (benzyl radical) | 72.6 |